## Computed tautomeric equilibria (gas phase, 298.15 K, machine-learned potential, ±0.6 kcal/mol)

tautomer A	tautomer B	ΔH (A to B) (kcal/mol)	ΔG (A to B) (kcal/mol)	B at equilibrium (%)
C#CCNC(=O)C(=CO)CC(C)C	C#CCNC(=O)C(C=O)CC(C)C	3.6	3.6	<1
C#CCN=C(O)C(=CO)CC(C)C	C#CCNC(=O)C(C=O)CC(C)C	-9.7	-10.4	>99
C#CCNC(O)=C(C=O)CC(C)C	C#CCNC(=O)C(C=O)CC(C)C	-1.7	-1.2	89
C#CCN=C(O)C(C=O)CC(C)C	C#CCNC(=O)C(C=O)CC(C)C	-13.2	-13.1	>99
O=CCOC(O)C=S	O=CCOC(=O)CS	-27.1	-27.6	>99
OC=COC(O)=CS	O=CCOC(=O)CS	-27.2	-27.4	>99
O=C(CS)OC=CO	O=CCOC(=O)CS	-7.2	-6.9	>99
O=CCOC(O)=CS	O=CCOC(=O)CS	-23.7	-24.2	>99
C=C(O)OCC(=O)OCC(F)(F)F	CC(=O)OCC(=O)OCC(F)(F)F	-27.8	-27.8	>99
CC(=O)OC=C(O)OCC(F)(F)F	CC(=O)OCC(=O)OCC(F)(F)F	-25.7	-26.2	>99
C=C(O)OC=C(O)OCC(F)(F)F	CC(=O)OCC(=O)OCC(F)(F)F	-52.5	-52.8	>99